**Calculated geometry (isolated molecules, Å, at the energy minimum)**

**Cc1cncc(S(C)(=O)=O)n1, C6H8N2O2S**

19
Cc1cncc(S(C)(=O)=O)n1
C 1.038 0.599 2.624
C 1.093 -1.024 -1.233
H 1.910 0.283 3.191
O -1.148 -0.524 -3.031
H -2.761 -0.781 -0.762
S -1.131 0.424 -1.956
H 0.142 0.272 3.149
C -2.615 0.263 -1.020
N 2.078 -1.385 -0.407
H 1.017 1.686 2.580
H -2.537 0.890 -0.137
C 2.052 -0.853 0.811
N 0.086 0.403 0.404
C 0.123 -0.125 -0.814
H -3.409 0.611 -1.677
O -0.915 1.813 -2.221
H 1.071 -1.446 -2.226
C 1.058 0.034 1.240
H 2.850 -1.140 1.484

Rotational constants (GHz): 1.919, 0.702, 0.580

**O=C(Oc1ccc([N+](=O)[O-])cc1SC/C=N/O)[C@@H]1CCNCN1, C13H16N4O5S**

39
O=C(Oc1ccc([N+](=O)[O-])cc1SC/C=N/O)[C@@H]1CCNCN1
C -1.168 0.842 0.108
O -1.268 4.051 3.773
C -1.715 2.848 1.857
C -0.339 0.999 1.223
C -2.249 1.668 -0.133
H -0.187 1.226 6.500
H -0.301 -3.821 -3.358
O 0.042 0.435 6.006
H -0.887 -1.326 -3.197
H 0.844 -1.017 4.304
O -2.992 4.620 2.592
C 1.827 0.405 2.876
H 1.291 -2.237 -1.285
H -2.853 1.503 -1.013
H 2.056 -1.777 -5.281
H -0.425 -2.657 -1.205
H 2.022 1.476 2.853
O -0.909 -0.217 -0.749
N -2.013 3.922 2.814
N 1.163 -0.920 -3.612
C -0.127 0.070 -1.837
C -2.539 2.695 0.755
C -0.624 2.031 2.114
C 1.281 -2.024 -4.560
H -3.373 3.360 0.606
H 2.530 -3.154 -3.469
C 0.395 -2.421 -1.881
S 0.998 -0.134 1.362
H 2.785 -0.115 2.833
O 0.280 1.167 -2.081
C 1.085 0.025 4.111
H -0.044 2.206 3.005
C 0.079 -1.161 -2.683
H 1.048 -0.027 -4.074
H 0.964 -4.464 -2.324
H 0.341 -2.197 -5.104
N 0.727 0.951 4.907
C 0.639 -3.572 -2.857
N 1.617 -3.262 -3.896

Rotational constants (GHz): 0.408, 0.123, 0.101

**O=C(Oc1ccc([N+](=O)[O-])cc1SC/C=N\O)[C@@H]1CCNCN1, C13H16N4O5S**

39
O=C(Oc1ccc([N+](=O)[O-])cc1SC/C=N\O)[C@@H]1CCNCN1
C 0.213 -1.428 -0.686
H -0.138 3.225 -0.207
H 0.271 -2.929 -2.256
C 0.020 -2.694 -1.234
C -0.524 -3.687 -0.434
C 0.802 -0.606 -3.271
C -0.906 0.940 1.101
H -0.933 -2.014 2.461
N 1.457 4.133 2.692
C -0.607 -0.841 -3.711
H -1.345 -0.071 -3.529
C -0.483 2.254 1.704
H 0.942 1.428 2.889
H -0.286 3.918 3.773
H 1.549 4.867 0.743
C 0.605 3.327 3.549
O -0.065 -2.851 -4.474
O -1.140 -5.904 -0.298
O -1.942 0.710 0.552
H -1.294 -4.302 1.465
H 1.429 -1.476 -3.435
N -0.742 -5.012 -1.031
C -0.875 -3.492 0.891
H 1.126 3.133 4.484
N 0.151 2.052 3.002
H 2.357 3.679 2.585
C 0.848 4.331 1.381
H 1.278 2.417 0.473
H -1.404 2.817 1.867
C 0.405 3.027 0.719
H 1.232 0.232 -3.820
O -0.515 -5.143 -2.226
C -0.674 -2.231 1.435
C -0.142 -1.225 0.650
S 0.886 -0.053 -1.550
H -0.022 4.979 1.519
N -1.067 -1.895 -4.266
H -0.569 -3.630 -4.725
O 0.103 0.016 1.219

Rotational constants (GHz): 0.447, 0.132, 0.109

**C[C@@H](F)CN(C)C, C5H12FN**

19
C[C@@H](F)CN(C)C
H 0.727 -0.984 -1.259
H 0.436 -2.015 1.632
C 0.881 1.100 -0.795
N -0.479 -0.567 0.438
C -0.447 -1.903 1.006
C 0.714 -0.345 -0.361
H -0.426 -2.685 0.231
H -1.783 0.624 -0.701
H 1.585 -0.606 0.241
C 0.959 2.070 0.354
H 1.155 3.075 -0.015
H 1.759 1.780 1.034
H -2.554 -0.627 0.264
H -1.330 -2.057 1.623
H 0.021 2.063 0.904
F 2.076 1.155 -1.517
C -1.687 -0.402 -0.354
H -1.703 -1.069 -1.230
H 0.097 1.393 -1.494

Rotational constants (GHz): 4.523, 1.443, 1.380

**C1Cc2n[nH]nc2CO1, C5H7N3O**

16
C1Cc2n[nH]nc2CO1
H -0.858 1.584 1.584
N -1.845 -1.864 -0.143
N -2.065 -0.669 0.389
H -0.936 2.067 -0.112
H 1.594 -0.788 -1.864
C -0.035 -0.912 -0.470
O 1.490 0.883 -0.733
C -0.906 -0.043 0.189
N -0.648 -2.075 -0.675
C 1.013 1.387 0.508
H 2.081 -1.020 -0.176
H 1.379 2.408 0.579
H -2.554 -2.574 -0.150
C -0.513 1.338 0.579
C 1.359 -0.526 -0.835
H 1.443 0.804 1.331

Rotational constants (GHz): 3.603, 1.585, 1.145